Electron affinities of radicals, calculated (gas phase, 298.15 K, from a machine-learned potential, ±0.6 kcal/mol)

| radical | anion | electron affinity (kcal/mol) |
| --- | --- | --- |
| [CH2]C(=O)Nc1ccc2cc(C(C)(C)C)oc2c1 | [CH2-]C(=O)Nc1ccc2cc(C(C)(C)C)oc2c1 | 44.3 |
| [CH2]C(=O)Nc1ccc2cc(Br)oc2c1 | [CH2-]C(=O)Nc1ccc2cc(Br)oc2c1 | 47.9 |
| [CH2]C(=O)Nc1cc2ccccc2o1 | [CH2-]C(=O)Nc1cc2ccccc2o1 | 50.2 |
| [CH2]C(=O)Nc1ccc2cc(C#N)oc2c1 | [CH2-]C(=O)Nc1ccc2cc(C#N)oc2c1 | 51.6 |
| [CH2]S(=O)(=O)c1ccc2cc(NC(C)=O)oc2c1 | [CH2-]S(=O)(=O)c1ccc2cc(NC(C)=O)oc2c1 | 54.5 |
| [CH2]C(=O)Nc1cc2ccc(C=O)cc2o1 | [CH2-]C(=O)Nc1cc2ccc(C=O)cc2o1 | 57.8 |
| [CH2]C(=O)Nc1cc2ccc(S(C)(=O)=O)cc2o1 | [CH2-]C(=O)Nc1cc2ccc(S(C)(=O)=O)cc2o1 | 58.9 |
| CC(=O)[N]c1ccc2cc(C(C)(C)C)oc2c1 | CC(=O)[N-]c1ccc2cc(C(C)(C)C)oc2c1 | 59.6 |
| CC(=O)[N]c1cc2ccccc2o1 | CC(=O)[N-]c1cc2ccccc2o1 | 62.9 |
| CC(=O)[N]c1ccc2cc(Br)oc2c1 | CC(=O)[N-]c1ccc2cc(Br)oc2c1 | 64.6 |
| CC(=O)[N]c1ccc2cc(C#N)oc2c1 | CC(=O)[N-]c1ccc2cc(C#N)oc2c1 | 72.1 |
| CC(=O)[N]c1cc2ccc(C=O)cc2o1 | CC(=O)[N-]c1cc2ccc(C=O)cc2o1 | 72.7 |
| CC(=O)[N]c1cc2ccc(S(C)(=O)=O)cc2o1 | CC(=O)[N-]c1cc2ccc(S(C)(=O)=O)cc2o1 | 75.2 |